Conformers, computed (isolated molecules, atoms numbered as in the SMILES, hydrogens last, machine-learned potential, ±0.1 kcal/mol)

O=C(O)c1cscc1-c1ccccc1:

{"conformer": "1", "shape": "O1-C2-O3-H15 -1°; O1-C2-C4-C5 172°; C7-C8-C9-C10 127°", "relative_energy_kcal_per_mol": 0.00}
{"conformer": "2", "shape": "O1-C2-O3-H15 0°; O1-C2-C4-C5 0°; C7-C8-C9-C10 89°", "relative_energy_kcal_per_mol": 1.02}
{"conformer": "3", "shape": "O1-C2-O3-H15 178°; O1-C2-C4-C5 13°; C7-C8-C9-C10 58°", "relative_energy_kcal_per_mol": 2.58}
{"conformer": "4", "shape": "O1-C2-O3-H15 -173°; O1-C2-C4-C5 -139°; C7-C8-C9-C10 -133°", "relative_energy_kcal_per_mol": 5.43}
{"conformer": "5", "shape": "O1-C2-O3-H15 172°; O1-C2-C4-C5 138°; C7-C8-C9-C10 50°", "relative_energy_kcal_per_mol": 5.75}

C#C[C@@H]1CCC=C[C@H]1C(C)(C)C:

{"conformer": "1", "shape": "C7-C8-C9-C10 -48°", "relative_energy_kcal_per_mol": 0.00}
{"conformer": "2", "shape": "C7-C8-C9-C10 56°", "relative_energy_kcal_per_mol": 0.26}

C#C[C@@H](C)NC(=O)c1ccccc1:

{"conformer": "1", "shape": "C2-C3-N5-C6 160°; C3-N5-C6-O7 -3°; N5-C6-C8-C9 25°", "relative_energy_kcal_per_mol": 0.00}
{"conformer": "2", "shape": "C2-C3-N5-C6 154°; C3-N5-C6-O7 3°; N5-C6-C8-C9 158°", "relative_energy_kcal_per_mol": 0.01}
{"conformer": "3", "shape": "C2-C3-N5-C6 -61°; C3-N5-C6-O7 -8°; N5-C6-C8-C9 -160°", "relative_energy_kcal_per_mol": 3.04}
{"conformer": "4", "shape": "C2-C3-N5-C6 119°; C3-N5-C6-O7 158°; N5-C6-C8-C9 -41°", "relative_energy_kcal_per_mol": 4.41}

O=Cc1cccc(OCO)c1:

{"conformer": "1", "shape": "O1-C2-C3-C4 -179°; C6-C7-O8-C9 173°; C7-O8-C9-O10 72°; O8-C9-O10-H18 65°", "relative_energy_kcal_per_mol": 0.00}
{"conformer": "2", "shape": "O1-C2-C3-C4 1°; C6-C7-O8-C9 -11°; C7-O8-C9-O10 74°; O8-C9-O10-H18 66°", "relative_energy_kcal_per_mol": 0.25}
{"conformer": "3", "shape": "O1-C2-C3-C4 179°; C6-C7-O8-C9 -174°; C7-O8-C9-O10 74°; O8-C9-O10-H18 -76°", "relative_energy_kcal_per_mol": 0.93}
{"conformer": "4", "shape": "O1-C2-C3-C4 180°; C6-C7-O8-C9 -178°; C7-O8-C9-O10 -179°; O8-C9-O10-H18 -66°", "relative_energy_kcal_per_mol": 1.70}
{"conformer": "5", "shape": "O1-C2-C3-C4 1°; C6-C7-O8-C9 7°; C7-O8-C9-O10 73°; O8-C9-O10-H18 -71°", "relative_energy_kcal_per_mol": 2.18}

c1cc2c(C3CC3)c[nH]c2cc1C1CC1:

{"conformer": "1", "shape": "C3-C4-C5-C6 -79°; C11-C12-C13-C14 -33°", "relative_energy_kcal_per_mol": 0.00}
{"conformer": "2", "shape": "C3-C4-C5-C6 36°; C11-C12-C13-C14 125°", "relative_energy_kcal_per_mol": 1.09}

O/N=C\O[C@@H]1CCCNc2cncnc21:

{"conformer": "1", "shape": "H16-O1-N2-C3 -180°; N2-C3-O4-C5 -175°; C3-O4-C5-C6 -164°", "relative_energy_kcal_per_mol": 0.00}
{"conformer": "2", "shape": "H16-O1-N2-C3 179°; N2-C3-O4-C5 160°; C3-O4-C5-C6 -80°", "relative_energy_kcal_per_mol": 1.44}
{"conformer": "3", "shape": "H16-O1-N2-C3 -1°; N2-C3-O4-C5 -177°; C3-O4-C5-C6 -163°", "relative_energy_kcal_per_mol": 2.02}
{"conformer": "4", "shape": "H16-O1-N2-C3 179°; N2-C3-O4-C5 177°; C3-O4-C5-C6 -167°", "relative_energy_kcal_per_mol": 2.09}
{"conformer": "5", "shape": "H16-O1-N2-C3 180°; N2-C3-O4-C5 164°; C3-O4-C5-C6 -80°", "relative_energy_kcal_per_mol": 2.38}